Electron affinities of radicals, calculated (gas phase, 298.15 K, from a machine-learned potential, ±1.9 kJ/mol)

radical	anion	electron affinity (kJ/mol)
CC(C[NH])CN(C)C	CC(C[NH-])CN(C)C	77.5